## Computed enthalpies of isomers of C11H9FS (isolated molecules, 298.15 K, ±0.6 kcal/mol)

isomer: ΔH relative to the lowest isomer listed (kcal/mol)
C#CCCC(=S)c1ccc(F)cc1: 45.1
F[C@H](c1ccccc1)c1cccs1: 0.0